Electron affinities of radicals (calculated, gas phase, 298.15 K, from a machine-learned potential, ±2 kJ/mol)

radical	anion	electron affinity (kJ/mol)
[O]C(=CC(=O)CCl)C1CC1	O=C(C=C([O-])C1CC1)CCl	302
O=C([CH]Cl)C=C(O)C1CC1	O=C(C=C(O)C1CC1)[CH-]Cl	227
[O]C(=CC(=O)CO)C1CC1	O=C(C=C([O-])C1CC1)CO	312
O=C([CH]O)C=C(O)C1CC1	O=C(C=C(O)C1CC1)[CH-]O	182